Bond lengths and angles (calculated, isolated molecules, atoms numbered as in the SMILES, hydrogens last)

CS(=O)(=O)[C@H]1O[C@@H]1c1ccco1

| bond | length (Å) |
| --- | --- |
| C1-S2 | 1.762 |
| S2=O3 | 1.432 |
| S2=O4 | 1.432 |
| S2-C5 | 1.780 |
| C5-O6 | 1.414 |
| O6-C7 | 1.444 |
| C7-C8 | 1.461 |
| C8:C9 | 1.357 |
| C9:C10 | 1.431 |
| C10:C11 | 1.355 |
| C11:O12 | 1.359 |
| C7-C5 | 1.464 |
| O12:C8 | 1.360 |
| C1-H13 | 1.086 |
| C1-H14 | 1.086 |
| C1-H15 | 1.087 |
| C5-H16 | 1.084 |
| C7-H17 | 1.082 |
| C9-H18 | 1.075 |
| C10-H19 | 1.075 |
| C11-H20 | 1.074 |

| angle | value (degrees) |
| --- | --- |
| C1-S2-O3 | 108.1 |
| C1-S2-O4 | 109.3 |
| C1-S2-C5 | 102.2 |
| O3-S2-O4 | 120.8 |
| O3-S2-C5 | 108.2 |
| O4-S2-C5 | 106.6 |
| S2-C5-O6 | 114.9 |
| S2-C5-C7 | 117.8 |
| O6-C5-C7 | 60.2 |
| C5-O6-C7 | 61.6 |
| O6-C7-C8 | 117.4 |
| O6-C7-C5 | 58.2 |
| C8-C7-C5 | 121.3 |
| C7-C8-C9 | 131.7 |

CC(C)(C)COc1n[nH]c(C#N)n1

| bond | length (Å) |
| --- | --- |
| C1-C2 | 1.527 |
| C2-C3 | 1.526 |
| C2-C4 | 1.526 |
| C2-C5 | 1.519 |
| C5-O6 | 1.436 |
| O6-C7 | 1.321 |
| C7:N8 | 1.328 |
| N8:N9 | 1.352 |
| N9:C10 | 1.343 |
| C10-C11 | 1.426 |
| C11#N12 | 1.157 |
| C10:N13 | 1.319 |
| N13:C7 | 1.356 |
| C1-H14 | 1.091 |
| C1-H15 | 1.091 |
| C1-H16 | 1.090 |
| C3-H17 | 1.090 |
| C3-H18 | 1.089 |
| C3-H19 | 1.091 |
| C4-H20 | 1.090 |
| C4-H21 | 1.091 |
| C4-H22 | 1.089 |
| C5-H23 | 1.092 |
| C5-H24 | 1.092 |
| N9-H25 | 1.004 |

| angle | value (degrees) |
| --- | --- |
| C1-C2-C3 | 109.8 |
| C1-C2-C4 | 109.8 |
| C1-C2-C5 | 106.9 |
| C3-C2-C4 | 110.1 |
| C3-C2-C5 | 110.0 |
| C4-C2-C5 | 110.1 |
| C2-C5-O6 | 108.6 |
| C5-O6-C7 | 115.3 |
| O6-C7-N8 | 124.2 |
| O6-C7-N13 | 119.9 |
| N8-C7-N13 | 115.8 |
| C7-N8-N9 | 101.6 |
| N8-N9-C10 | 109.9 |
| N9-C10-C11 | 122.5 |

C=C[C@H](O/C=C/[Si](C)(C)C)C1CC1

| bond | length (Å) |
| --- | --- |
| C1=C2 | 1.331 |
| C2-C3 | 1.503 |
| C3-O4 | 1.436 |
| O4-C5 | 1.353 |
| C5=C6 | 1.342 |
| C6-Si7 | 1.853 |
| Si7-C8 | 1.869 |
| Si7-C9 | 1.870 |
| Si7-C10 | 1.869 |
| C3-C11 | 1.496 |
| C11-C12 | 1.499 |
| C12-C13 | 1.503 |
| C13-C11 | 1.503 |
| C1-H14 | 1.080 |
| C1-H15 | 1.081 |
| C2-H16 | 1.083 |
| C3-H17 | 1.096 |
| C5-H18 | 1.083 |
| C6-H19 | 1.085 |
| C8-H20 | 1.091 |
| C8-H21 | 1.091 |
| C8-H22 | 1.091 |
| C9-H23 | 1.091 |
| C9-H24 | 1.091 |
| C9-H25 | 1.091 |
| C10-H26 | 1.091 |
| C10-H27 | 1.091 |
| C10-H28 | 1.091 |
| C11-H29 | 1.081 |
| C12-H30 | 1.078 |
| C12-H31 | 1.080 |
| C13-H32 | 1.080 |
| C13-H33 | 1.079 |

| angle | value (degrees) |
| --- | --- |
| C1-C2-C3 | 124.9 |
| C2-C3-O4 | 108.9 |
| C2-C3-C11 | 114.5 |
| O4-C3-C11 | 107.0 |
| C3-O4-C5 | 117.6 |
| O4-C5-C6 | 129.4 |
| C5-C6-Si7 | 121.8 |
| C6-Si7-C8 | 109.1 |
| C6-Si7-C9 | 109.9 |
| C6-Si7-C10 | 109.7 |
| C8-Si7-C9 | 108.7 |
| C8-Si7-C10 | 109.9 |
| C9-Si7-C10 | 109.5 |
| C3-C11-C12 | 118.1 |

COc1cc([N+](=O)[O-])[nH]n1

| bond | length (Å) |
| --- | --- |
| C1-O2 | 1.427 |
| O2-C3 | 1.335 |
| C3:C4 | 1.410 |
| C4:C5 | 1.371 |
| C5-N6 | 1.432 |
| N6=O7 | 1.227 |
| N6-O8 | 1.219 |
| C5:N9 | 1.342 |
| N9:N10 | 1.346 |
| N10:C3 | 1.330 |
| C1-H11 | 1.088 |
| C1-H12 | 1.084 |
| C1-H13 | 1.088 |
| C4-H14 | 1.073 |
| N9-H15 | 1.004 |

| angle | value (degrees) |
| --- | --- |
| C1-O2-C3 | 114.9 |
| O2-C3-C4 | 124.1 |
| O2-C3-N10 | 123.0 |
| C4-C3-N10 | 112.9 |
| C3-C4-C5 | 102.2 |
| C4-C5-N6 | 130.7 |
| C4-C5-N9 | 109.2 |
| N6-C5-N9 | 120.2 |
| C5-N6-O7 | 116.5 |
| C5-N6-O8 | 117.5 |
| O7-N6-O8 | 126.0 |
| C5-N9-N10 | 111.4 |
| N9-N10-C3 | 104.3 |

O=CN(CCc1ccccc1)CC(F)(F)F

| bond | length (Å) |
| --- | --- |
| O1=C2 | 1.213 |
| C2-N3 | 1.360 |
| N3-C4 | 1.459 |
| C4-C5 | 1.531 |
| C5-C6 | 1.503 |
| C6:C7 | 1.396 |
| C7:C8 | 1.390 |
| C8:C9 | 1.392 |
| C9:C10 | 1.390 |
| C10:C11 | 1.392 |
| N3-C12 | 1.438 |
| C12-C13 | 1.515 |
| C13-F14 | 1.338 |
| C13-F15 | 1.337 |
| C13-F16 | 1.335 |
| C11:C6 | 1.394 |
| C2-H17 | 1.100 |
| C4-H18 | 1.088 |
| C4-H19 | 1.088 |
| C5-H20 | 1.089 |
| C5-H21 | 1.091 |
| C7-H22 | 1.083 |
| C8-H23 | 1.081 |
| C9-H24 | 1.080 |
| C10-H25 | 1.081 |
| C11-H26 | 1.083 |
| C12-H27 | 1.089 |
| C12-H28 | 1.089 |

| angle | value (degrees) |
| --- | --- |
| O1-C2-N3 | 124.2 |
| C2-N3-C4 | 118.7 |
| C2-N3-C12 | 120.4 |
| C4-N3-C12 | 120.7 |
| N3-C4-C5 | 112.2 |
| C4-C5-C6 | 111.5 |
| C5-C6-C7 | 120.7 |
| C5-C6-C11 | 120.6 |
| C7-C6-C11 | 118.6 |
| C6-C7-C8 | 120.8 |
| C7-C8-C9 | 120.1 |
| C8-C9-C10 | 119.6 |
| C9-C10-C11 | 120.1 |
| C10-C11-C6 | 120.8 |